**Reaction enthalpies from bond strengths (calculated, isolated molecules, 298.15 K, bond dissociation enthalpies in kcal/mol, ±0.6 kcal/mol)**

CC(=O)Nc1cnc(Br)nc1 + CCl -> C + CC(=O)Nc1cnc(Br)nc1Cl: ΔH -7.5 kcal/mol
  broken: H-C in CC(=O)Nc1cnc(Br)nc1 106.1, C-Cl in CCl 83.6
  formed: H-C in C 104.7, C-Cl in CC(=O)Nc1cnc(Br)nc1Cl 92.5